Electron affinities of radicals (computed, isolated molecules, 298.15 K, ±2 kJ/mol)

radical: anion, electron affinity (kJ/mol)
COC1CC([NH])CCN1: COC1CC([NH-])CCN1, 89.0
COC1CC(C[NH])CCC(CO)(OC)C1: COC1CC(C[NH-])CCC(CO)(OC)C1, 102.5
COC1CC(N)CC[N]1: COC1CC(N)CC[N-]1, 122.3
COC1CC(CN)CCC(C[O])(OC)C1: COC1CC(CN)CCC(C[O-])(OC)C1, 214.8